Distorted molecules, calculated positions (Å), displacements from the relaxed shape (Å), forces (eV/Å, ±0.009) and work on the way back, half of force times distance (eV). Atoms in the order of the SMILES, hydrogens last

# N[C@H](C=O)CCl

atom x y z dx dy dz Fx Fy Fz work
N1 0.615 1.405 0.108 0.000 0.000 0.000 -0.079 -0.039 -0.080 0.000
C2 -0.199 0.292 -0.321 0.000 0.000 0.000 -1.089 0.645 -1.728 0.000
C3 -1.249 -0.158 0.684 0.000 0.000 0.000 -0.048 0.054 -0.118 0.000
O4 -1.528 0.467 1.674 0.000 0.000 0.000 0.014 0.001 -0.001 0.000
C5 0.656 -0.882 -0.750 0.000 0.000 0.000 -0.046 0.053 -0.124 0.000
Cl6 1.550 -1.559 0.643 0.000 0.000 0.000 0.001 0.006 0.023 0.000
H7 0.020 2.108 0.527 0.000 0.000 0.000 -0.011 0.005 0.001 0.000
H8 1.229 1.091 0.852 0.000 0.000 0.000 0.003 -0.017 -0.009 0.000
H9 -0.819 0.620 -1.305 -0.056 0.031 -0.089 1.250 -0.704 2.020 0.136
H10 -1.778 -1.097 0.435 0.000 0.000 0.000 0.014 0.002 -0.004 0.000
H11 0.050 -1.688 -1.153 0.000 0.000 0.000 0.005 0.001 0.005 0.000
H12 1.394 -0.567 -1.480 0.000 0.000 0.000 -0.015 -0.009 0.014 0.000

Sum of the work: 0.136 eV. Energy above the relaxed shape: 0.151 eV

# CC(=O)NCC[C@H](Br)C1CC1

atom x y z dx dy dz Fx Fy Fz work
C1 -2.320 0.412 3.654 0.124 0.087 0.147 -4.432 -0.543 -7.201 0.828
C2 -1.280 0.559 2.431 0.053 -0.007 -0.085 -2.541 -1.549 9.061 0.447
O3 -0.159 0.247 2.630 0.017 -0.009 -0.118 3.495 -0.896 -0.206 -0.046
N4 -1.819 1.004 1.412 -0.120 -0.135 0.071 4.338 1.190 -7.976 0.624
C5 -0.779 1.262 0.316 -0.048 -0.118 0.024 -2.810 4.852 1.656 0.199
C6 -0.482 0.124 -0.325 -0.126 0.022 0.121 3.248 -2.371 -7.241 0.669
C7 0.744 0.113 -1.443 -0.005 -0.174 0.020 -1.180 8.594 3.538 0.709
Br8 0.130 1.652 -3.077 -0.010 0.148 -0.181 0.158 -1.011 1.029 0.169
C9 1.072 -1.056 -2.019 -0.128 -0.060 0.060 8.552 -0.738 -0.489 0.540
C10 2.443 -1.761 -1.436 0.152 -0.003 -0.063 -3.056 -0.400 -3.223 0.130
C11 2.679 -0.867 -2.779 0.116 0.216 -0.090 -10.310 -17.252 -1.052 2.414
H12 -3.584 0.743 3.049 -0.201 -0.048 -0.169 3.295 0.345 2.116 0.518
H13 -2.164 0.735 4.589 -0.032 0.026 0.113 0.725 1.573 2.971 -0.177
H14 -2.797 -0.543 3.622 -0.203 0.205 0.017 0.891 -1.419 0.474 0.232
H15 -2.608 1.464 1.296 0.058 0.112 0.115 -4.354 2.134 0.165 -0.003
H16 -1.039 1.904 -0.484 0.109 -0.208 -0.088 -2.019 1.309 -0.416 0.228
H17 0.057 1.813 0.602 -0.105 0.004 -0.145 1.522 0.420 1.824 0.211
H18 0.022 -0.473 0.239 0.020 0.150 -0.051 2.088 -4.658 3.902 0.428
H19 -1.255 -0.265 -0.884 -0.019 0.056 0.052 -1.899 -1.371 -0.665 0.038
H20 1.653 0.948 -1.063 0.056 0.137 -0.038 -2.404 -3.015 -0.964 0.256
H21 0.527 -1.580 -2.656 0.113 -0.002 -0.115 -2.663 -2.255 -2.261 0.018
H22 2.238 -2.904 -1.351 0.016 -0.070 0.001 1.034 2.182 -0.610 0.068
H23 2.663 -1.298 -0.533 -0.048 0.014 -0.050 0.778 0.603 1.477 0.051
H24 2.722 -1.717 -3.713 0.036 -0.013 -0.150 0.192 3.278 2.496 0.205
H25 3.185 -0.166 -2.637 0.022 0.019 0.042 7.351 10.993 1.598 -0.219

Sum of the work: 8.537 eV. Energy above the relaxed shape: 9.288 eV